Calculated isomers of C8H11F (gas phase, 298.15 K, ±0.19 kcal/mol):

isomer	enthalpy above the lowest of these (kcal/mol)
CC#C[C@H]1CC[C@H]1CF	0.3
CC#C[C@H]1CC[C@@H]1CF	0.0